# Electron affinities of radicals (calculated, gas phase, 298.15 K, ±0.5 kcal/mol)

radical: anion | electron affinity (kcal/mol)
CC(=O)NCO[CH]C#N: CC(=O)NCO[CH-]C#N | 37.5
[CH2]C(=O)NCOCC(C)(C)C: [CH2-]C(=O)NCOCC(C)(C)C | 42.1
CC(=O)NCO[CH]C(=O)O: CC(=O)NCO[CH-]C(=O)O | 42.7
[CH2]C(=O)NCOCC(=O)O: [CH2-]C(=O)NCOCC(=O)O | 49.3
[CH2]C(=O)NCOCBr: [CH2-]C(=O)NCOCBr | 49.6
[CH2]C(=O)NCOCC#N: [CH2-]C(=O)NCOCC#N | 50.0
CC(=O)[N]COCC(C)(C)C: CC(=O)[N-]COCC(C)(C)C | 66.5
CC(=O)[N]COCBr: CC(=O)[N-]COCBr | 75.0
CC(=O)[N]COCC#N: CC(=O)[N-]COCC#N | 77.2
CC(=O)[N]COCC(=O)O: CC(=O)[N-]COCC(=O)O | 86.3